# Computed bond lengths and angles (isolated molecules, atoms numbered as in the SMILES, hydrogens last)

## NCN1CCOCC1

bond: length (Å)
- N1-C2: 1.441
- C2-N3: 1.461
- N3-C4: 1.456
- C4-C5: 1.515
- C5-O6: 1.415
- O6-C7: 1.416
- C7-C8: 1.514
- C8-N3: 1.457

angle: value (degrees)
- N1-C2-N3: 115.2
- C2-N3-C4: 111.9
- C2-N3-C8: 110.5
- C4-N3-C8: 108.9
- N3-C4-C5: 109.8
- C4-C5-O6: 111.3
- C5-O6-C7: 110.1
- O6-C7-C8: 111.1
- C7-C8-N3: 109.8

## C=C[C@@H]1CCC(=O)[C@@H](C=C)C1

bond: length (Å)
- C1=C2: 1.332
- C2-C3: 1.497
- C3-C4: 1.529
- C4-C5: 1.529
- C5-C6: 1.509
- C6=O7: 1.211
- C6-C8: 1.526
- C8-C9: 1.508
- C9=C10: 1.332
- C8-C11: 1.531
- C11-C3: 1.533

angle: value (degrees)
- C1-C2-C3: 124.6
- C2-C3-C4: 111.2
- C2-C3-C11: 110.2
- C4-C3-C11: 109.5
- C3-C4-C5: 111.1
- C4-C5-C6: 111.3
- C5-C6-O7: 122.6
- C5-C6-C8: 116.0
- O7-C6-C8: 121.4
- C6-C8-C9: 108.1
- C6-C8-C11: 111.2
- C9-C8-C11: 115.2
- C8-C9-C10: 126.6
- C8-C11-C3: 114.0

## C=C[C@@H]1CCC(=O)[C@H](C=C)C1

bond: length (Å)
- C1=C2: 1.332
- C2-C3: 1.497
- C3-C4: 1.530
- C4-C5: 1.531
- C5-C6: 1.509
- C6=O7: 1.211
- C6-C8: 1.521
- C8-C9: 1.494
- C9=C10: 1.331
- C8-C11: 1.541
- C11-C3: 1.530

angle: value (degrees)
- C1-C2-C3: 124.6
- C2-C3-C4: 111.0
- C2-C3-C11: 110.6
- C4-C3-C11: 110.1
- C3-C4-C5: 111.4
- C4-C5-C6: 110.0
- C5-C6-O7: 122.6
- C5-C6-C8: 114.6
- O7-C6-C8: 122.8
- C6-C8-C9: 112.3
- C6-C8-C11: 108.3
- C9-C8-C11: 111.9
- C8-C9-C10: 123.8
- C8-C11-C3: 112.6

## CCN(C)c1ccc(S(N)(=O)=O)c(S(N)(=O)=O)n1

bond: length (Å)
- C1-C2: 1.520
- C2-N3: 1.459
- N3-C4: 1.447
- N3-C5: 1.353
- C5:C6: 1.413
- C6:C7: 1.375
- C7:C8: 1.399
- C8-S9: 1.761
- S9-N10: 1.627
- S9=O11: 1.434
- S9=O12: 1.428
- C8:C13: 1.398
- C13-S14: 1.808
- S14-N15: 1.618
- S14=O16: 1.419
- S14=O17: 1.430
- C13:N18: 1.319
- N18:C5: 1.344

angle: value (degrees)
- C1-C2-N3: 112.5
- C2-N3-C4: 118.6
- C2-N3-C5: 120.3
- C4-N3-C5: 119.8
- N3-C5-C6: 122.3
- N3-C5-N18: 116.8
- C6-C5-N18: 120.9
- C5-C6-C7: 118.5
- C6-C7-C8: 120.6
- C7-C8-S9: 116.5
- C7-C8-C13: 116.5
- S9-C8-C13: 126.8
- C8-S9-N10: 103.7
- C8-S9-O11: 107.4

## Clc1ccc(-c2cccc(C3CC3)c2)cc1

bond: length (Å)
- Cl1-C2: 1.732
- C2:C3: 1.388
- C3:C4: 1.389
- C4:C5: 1.397
- C5-C6: 1.479
- C6:C7: 1.398
- C7:C8: 1.388
- C8:C9: 1.390
- C9:C10: 1.395
- C10-C11: 1.483
- C11-C12: 1.508
- C12-C13: 1.496
- C10:C14: 1.396
- C5:C15: 1.397
- C15:C16: 1.389
- C16:C2: 1.388
- C14:C6: 1.395
- C13-C11: 1.509

angle: value (degrees)
- Cl1-C2-C3: 119.6
- Cl1-C2-C16: 119.5
- C3-C2-C16: 120.9
- C2-C3-C4: 119.2
- C3-C4-C5: 121.2
- C4-C5-C6: 120.9
- C4-C5-C15: 118.3
- C6-C5-C15: 120.8
- C5-C6-C7: 120.7
- C5-C6-C14: 120.4
- C7-C6-C14: 118.9
- C6-C7-C8: 120.0
- C7-C8-C9: 120.4
- C8-C9-C10: 120.6

## COCCOC(=O)OCC#N

bond: length (Å)
- C1-O2: 1.409
- O2-C3: 1.404
- C3-C4: 1.500
- C4-O5: 1.439
- O5-C6: 1.321
- C6=O7: 1.201
- C6-O8: 1.348
- O8-C9: 1.421
- C9-C10: 1.469
- C10#N11: 1.155

angle: value (degrees)
- C1-O2-C3: 111.6
- O2-C3-C4: 108.7
- C3-C4-O5: 107.4
- C4-O5-C6: 114.1
- O5-C6-O7: 127.2
- O5-C6-O8: 107.8
- O7-C6-O8: 125.0
- C6-O8-C9: 113.6
- O8-C9-C10: 111.4
- C9-C10-N11: 178.8